## Bonds broken and formed (computed, gas phase, 298.15 K, bond dissociation enthalpies in kJ/mol, ±2 kJ/mol)

CC(Br)CCC(N)=O + BrBr -> Br + CC(Br)C(Br)CC(N)=O: ΔH -44.8 kJ/mol
  broken: H-C in CC(Br)CCC(N)=O 410.5, Br-Br in BrBr 192.5
  formed: H-Br in Br 364.7, C-Br in CC(Br)C(Br)CC(N)=O 283.1

CN(C)CC(O)CCl + S -> CN(C)CC(S)CCl + O: ΔH -19.1 kJ/mol
  broken: C-O in CN(C)CC(O)CCl 401.5, S-H in S 380.5
  formed: C-S in CN(C)CC(S)CCl 304.7, O-H in O 496.4